Geometry, computed (isolated molecules, Å, at the energy minimum):

19
C5H8N4OS
N 2.112 -1.490 -1.085
C -0.208 -0.343 -0.208
C 0.719 -0.808 0.727
C 1.163 -1.013 -1.891
C 1.883 -1.378 0.219
C -1.520 0.267 0.205
H -2.241 -0.531 0.399
H 0.362 -0.612 -3.994
H -1.894 0.865 -0.632
H -2.292 1.273 1.805
N 0.023 -0.438 -1.520
N -1.380 1.041 1.438
H 0.313 2.076 1.364
N -0.676 2.271 1.272
O 0.542 -0.738 2.064
H -0.227 -0.146 2.214
S 1.510 -1.178 -3.609
H 2.638 -1.753 0.897
H -0.826 2.634 0.335
SMILES: NNCc1nc(S)ncc1O

17
C3H7N5OS
H -0.835 -0.058 -2.603
H -0.435 -1.499 3.354
H 0.236 1.709 -1.649
H -0.274 2.183 -0.020
C 0.792 -0.400 0.962
C 0.951 0.434 -0.125
N -0.334 -0.485 1.765
H -0.965 -1.213 -1.465
O -0.382 -1.742 2.426
N -1.374 0.600 -0.774
H -1.168 -0.384 1.189
N -1.401 -0.371 -1.818
S 2.244 -1.240 1.199
C -0.108 1.329 -0.681
N 2.990 -0.468 -0.111
H -2.124 1.249 -0.965
N 2.186 0.355 -0.686
SMILES: NNCc1nnsc1NO